# Heats of reaction (computed, gas phase, 298.15 K, from a machine-learned potential, ±0.03 eV)

reaction: type; reaction enthalpy (eV); ΔG (eV)
FC1CCCCC1c1ccccc1 + ClCl -> FC1CCCCC1(Cl)c1ccccc1 + Cl: chlorination of a saturated carbon; -1.268; -1.213
FC1CCCCC1c1ccccc1 + O[N+](=O)[O-] -> O=[N+]([O-])c1cccc(C2CCCCC2F)c1 + O: nitration of the aromatic ring with nitric acid; -1.355; -1.289
FC1CCCCC1c1ccccc1 + ClCl -> FC1CCCCC1c1ccc(Cl)cc1 + Cl: chlorination of the aromatic ring; -1.282; -1.260
FC1CCCCC1c1ccccc1 + ClCl -> FC1(Cl)CCCCC1c1ccccc1 + Cl: chlorination of a saturated carbon; -1.408; -1.355
N#CC1CCCCC1Br + C -> C#N + CC1CCCCC1Br: exchange of groups with methane; 0.329; 0.306
N#CC1CCCCC1Br + Cl -> N#CC1CCCCC1Cl + Br: exchange of bromine for chlorine; 0.077; 0.076
N#CC1CCCCC1Br -> N#CC1=CCCCC1 + Br: loss of hydrogen bromide; 0.617; 0.123
N#CC1CCCCC1Br + ClCl -> N#CC1CCCCC1(Cl)Br + Cl: chlorination of a saturated carbon; -1.144; -1.104
N#CC1CCCCC1C#N + O -> N#CC1CCCCC1C(N)=O: addition of water to the C≡N bond; -0.813; -0.348
N#CC1CCCCC1C#N + ClCl -> N#CC1CCCCC1(Cl)C#N + Cl: chlorination of a saturated carbon; -1.095; -1.077
N#CC1CCCCC1C#N + ClCl -> N#CC1CCCC(Cl)C1C#N + Cl: chlorination of a saturated carbon; -1.242; -1.235
N#CC1CCCCC1C#N + C -> C#N + CC1CCCCC1C#N: exchange of groups with methane; 0.298; 0.268
N#CC1CCCCC1C(N)=O + C -> C#N + CC1CCCCC1C(N)=O: exchange of groups with methane; 0.402; 0.359
N#CC1CCCCC1C(N)=O + C -> CC1CCCCC1C#N + NC=O: exchange of groups with methane; 0.321; 0.229
N#CC1CCCCC1C(N)=O + O -> N + N#CC1CCCCC1C(=O)O: hydrolysis of the C(=O)-N bond; 0.074; 0.093
N#CC1CCCCC1C(N)=O + O -> NC(=O)C1CCCCC1C(N)=O: addition of water to the C≡N bond; -0.846; -0.351
N#CC1CCCCC1C1CC1 + O -> NC(=O)C1CCCCC1C1CC1: addition of water to the C≡N bond; -0.790; -0.314
N#CC1CCCCC1C1CC1 + ClCl -> N#CC1CC(Cl)CCC1C1CC1 + Cl: chlorination of a saturated carbon; -1.421; -1.405
N#CC1CCCCC1C1CC1 + ClCl -> N#CC1CCCCC1C1(Cl)CC1 + Cl: chlorination of a saturated carbon; -1.369; -1.335
N#CC1CCCCC1C1CC1 + [H][H] -> CC(C)C1CCCCC1C#N: opening of the three-membered ring with hydrogen; -1.617; -1.273
N#CC1CCCCC1CN + O -> NCC1CCCCC1C(N)=O: addition of water to the C≡N bond; -0.757; -0.234
N#CC1CCCCC1CN + C -> C#N + CC1CCCCC1CN: exchange of groups with methane; 0.534; 0.525
N#CC1CCCCC1CN + ClCl -> N#CC1C(Cl)CCCC1CN + Cl: chlorination of a saturated carbon; -1.314; -1.283
N#CC1CCCCC1CN + C -> CC1CCCCC1C#N + CN: exchange of groups with methane; 0.220; 0.137
N#CC1CCCCC1CO + C -> CC1CCCCC1C#N + CO: exchange of groups with methane; 0.261; 0.181
N#CC1CCCCC1CO + O -> NC(=O)C1CCCCC1CO: addition of water to the C≡N bond; -0.754; -0.232
N#CC1CCCCC1CO + ClCl -> N#CC1(Cl)CCCCC1CO + Cl: chlorination of a saturated carbon; -1.121; -1.094
N#CC1CCCCC1CO -> N#CC1CCCCC1C=O + [H][H]: loss of hydrogen from the alcohol; 0.812; 0.440
N#CC1CCCCC1Cc1ccccc1 + ClCl -> N#CC1CCCCC1Cc1ccccc1Cl + Cl: chlorination of the aromatic ring; -1.242; -1.211
N#CC1CCCCC1Cc1ccccc1 + ClCl -> N#CC1CCCCC1Cc1ccc(Cl)cc1 + Cl: chlorination of the aromatic ring; -1.274; -1.243
N#CC1CCCCC1Cc1ccccc1 + ClCl -> N#CC1CCCC(Cl)C1Cc1ccccc1 + Cl: chlorination of a saturated carbon; -1.341; -1.309
N#CC1CCCCC1Cc1ccccc1 + C -> C#N + CC1CCCCC1Cc1ccccc1: exchange of groups with methane; 0.530; 0.503
N#CC1CCCCC1F + O -> NC(=O)C1CCCCC1F: addition of water to the C≡N bond; -0.795; -0.302
N#CC1CCCCC1F + ClCl -> N#CC1C(F)CCCC1Cl + Cl: chlorination of a saturated carbon; -1.242; -1.213
N#CC1CCCCC1F + ClCl -> N#CC1CCCCC1(F)Cl + Cl: chlorination of a saturated carbon; -1.343; -1.301
N#CC1CCCCC1F + C -> C#N + CC1CCCCC1F: exchange of groups with methane; 0.349; 0.331
N#CC1CCCCC1N + ClCl -> N#CC1(Cl)CCCCC1N + Cl: chlorination of a saturated carbon; -1.218; -1.181
N#CC1CCCCC1N + O -> NC(=O)C1CCCCC1N: addition of water to the C≡N bond; -0.748; -0.237
N#CC1CCCCC1N + C -> C#N + CC1CCCCC1N: exchange of groups with methane; 0.473; 0.461
N#CC1CCCCC1N + ClCl -> N#CC1CC(Cl)CCC1N + Cl: chlorination of a saturated carbon; -1.349; -1.313
N#CC1CCCCC1[N+](=O)[O-] + ClCl -> N#CC1CCC(Cl)CC1[N+](=O)[O-] + Cl: chlorination of a saturated carbon; -1.325; -1.302
N#CC1CCCCC1[N+](=O)[O-] + ClCl -> N#CC1CC(Cl)CCC1[N+](=O)[O-] + Cl: chlorination of a saturated carbon; -1.305; -1.293
N#CC1CCCCC1[N+](=O)[O-] + C -> C#N + CC1CCCCC1[N+](=O)[O-]: exchange of groups with methane; 0.243; 0.214
N#CC1CCCCC1[N+](=O)[O-] + 3 [H][H] -> N#CC1CCCCC1N + 2 O: reduction of the nitro group with hydrogen; -4.625; -4.491
NC(=O)C1CCCCC1C(=O)O + CN -> CNC(=O)C1CCCCC1C(N)=O + O: condensation of the acid with methylamine; -0.353; -0.331
NC(=O)C1CCCCC1C(=O)O + CO -> COC(=O)C1CCCCC1C(N)=O + O: esterification with methanol; -0.226; -0.168
NC(=O)C1CCCCC1C(=O)O + C -> CC1CCCCC1C(N)=O + O=CO: exchange of groups with methane; 0.440; 0.315
NC(=O)C1CCCCC1C(=O)O + C -> CC1CCCCC1C(=O)O + NC=O: exchange of groups with methane; 0.407; 0.293